**Bond dissociation enthalpy by substituent, calculated (isolated molecules, 298.15 K, ±3 kJ/mol)**

substituent,molecule,product,bond dissociation enthalpy (kJ/mol)
ethyl,CCCNc1cccc(Cc2ccccc2)c1,CCC[NH] + [c]1cccc(Cc2ccccc2)c1,420
cyclopropyl,c1ccc(Cc2cccc(NCC3CC3)c2)cc1,[c]1cccc(Cc2ccccc2)c1 + [NH]CC1CC1,423
carbamoyl,NC(=O)CNc1cccc(Cc2ccccc2)c1,[NH]CC(N)=O + [c]1cccc(Cc2ccccc2)c1,424
carboxy,O=C(O)CNc1cccc(Cc2ccccc2)c1,[NH]CC(=O)O + [c]1cccc(Cc2ccccc2)c1,424
formyl,O=CCNc1cccc(Cc2ccccc2)c1,[NH]CC=O + [c]1cccc(Cc2ccccc2)c1,425
methoxy,COCNc1cccc(Cc2ccccc2)c1,COC[NH] + [c]1cccc(Cc2ccccc2)c1,426
mercapto,SCNc1cccc(Cc2ccccc2)c1,[NH]CS + [c]1cccc(Cc2ccccc2)c1,427
chloro,ClCNc1cccc(Cc2ccccc2)c1,[NH]CCl + [c]1cccc(Cc2ccccc2)c1,431